**Calculated heats of reaction (isolated molecules, 298.15 K, ±2 kJ/mol)**

| reaction | type | ΔH (kJ/mol) |
| --- | --- | --- |
| CSCC(O)CC(=O)O + OO (hydrogen peroxide) -> CS(=O)CC(O)CC(=O)O + O (water) | oxidation of the sulfur atom with hydrogen peroxide | -224 |
| CSCC(O)CC(=O)O + CO (methanol) -> COC(=O)CC(O)CSC + O (water) | esterification with methanol | -21 |
| CSCCO -> CSCC=O + [H][H] (hydrogen) | loss of hydrogen from the alcohol | 76 |
| CSCCO + ClCl (chlorine) -> CSC(Cl)CO + Cl (hydrogen chloride) | chlorination of a saturated carbon | -122 |
| C[Si](C)(C)CC(O)O -> C[Si](C)(C)CC(=O)O + [H][H] (hydrogen) | loss of hydrogen from the alcohol | -4 |
| C[Si](C)(C)CC(O)O + ClCl (chlorine) -> C[Si](C)(CCl)CC(O)O + Cl (hydrogen chloride) | chlorination of a saturated carbon | -109 |
| N#CC(O)CBr -> N#CC=CBr + O (water) | loss of water | 37 |
| N#CC(O)CBr + Cl (hydrogen chloride) -> N#CC(O)CCl + Br (hydrogen bromide) | exchange of bromine for chlorine | 9 |
| N#CC(O)CCCO -> C=CCC(O)C#N + O (water) | loss of water | 43 |
| N#CC(O)CCCO + C (methane) -> CCCCO (1-butanol) + N#CCO | exchange of groups with methane | 42 |
| N#CC(O)CF + ClCl (chlorine) -> N#CC(O)C(F)Cl + Cl (hydrogen chloride) | chlorination of a saturated carbon | -120 |
| N#CC(O)CF + O (water) -> NC(=O)C(O)CF | addition of water to the C≡N bond | -105 |
| N#CC(O)C[SiH3] + ClCl (chlorine) -> N#CC(O)C([SiH3])Cl + Cl (hydrogen chloride) | chlorination of a saturated carbon | -111 |
| N#CC(O)C[SiH3] + C (methane) -> CC#N (acetonitrile) + OCC[SiH3] | exchange of groups with methane | 3 |
| NC(=O)C(O)C[N+](=O)[O-] -> NC(=O)C(=O)C[N+](=O)[O-] + [H][H] (hydrogen) | loss of hydrogen from the alcohol | 96 |
| NC(=O)C(O)C[N+](=O)[O-] + ClCl (chlorine) -> NC(=O)C(O)C(Cl)[N+](=O)[O-] + Cl (hydrogen chloride) | chlorination of a saturated carbon | -96 |
| NC(=O)CC(N)O + ClCl (chlorine) -> NC(=O)C(Cl)C(N)O + Cl (hydrogen chloride) | chlorination of a saturated carbon | -111 |
| NC(=O)CC(N)O -> NC(=O)CC(N)=O + [H][H] (hydrogen) | loss of hydrogen from the alcohol | 10 |
| NC(=O)CC(O)F -> NC(=O)C=CF + O (water) | loss of water | 90 |
| NC(=O)CC(O)F -> NC(=O)CC(=O)F + [H][H] (hydrogen) | loss of hydrogen from the alcohol | 49 |
| NC(O)CBr + C (methane) -> CCBr (bromoethane) + NCO | exchange of groups with methane | 34 |
| NC(O)CBr + N (ammonia) -> NCC(N)O + Br (hydrogen bromide) | exchange of bromine for amino | 17 |
| NC(O)CCO -> C=CC(N)O + O (water) | loss of water | 50 |
| NC(O)CCO + ClCl (chlorine) -> NC(O)(Cl)CCO + Cl (hydrogen chloride) | chlorination of a saturated carbon | -152 |